Conformers, computed (isolated molecules, atoms numbered as in the SMILES, hydrogens last, ±0.4 kJ/mol)

C[C@@H](CN(c1cccnc1)c1cn[nH]n1)[C@H]1CC[C@H](NN)C1

conformer  shape                                                                                         energy above the lowest (kJ/mol)
1          C1-C2-C3-N4 -61°; C2-C3-N4-C5 -63°; C3-N4-C5-C6 149°; C3-N4-C11-C12 156°; C1-C2-C16-C17 56°   0.00
2          C1-C2-C3-N4 -174°; C2-C3-N4-C5 69°; C3-N4-C5-C6 14°; C3-N4-C11-C12 42°; C1-C2-C16-C17 49°     0.50
3          C1-C2-C3-N4 -61°; C2-C3-N4-C5 126°; C3-N4-C5-C6 135°; C3-N4-C11-C12 165°; C1-C2-C16-C17 56°   0.51
4          C1-C2-C3-N4 66°; C2-C3-N4-C5 97°; C3-N4-C5-C6 52°; C3-N4-C11-C12 11°; C1-C2-C16-C17 57°       2.70
5          C1-C2-C3-N4 -63°; C2-C3-N4-C5 126°; C3-N4-C5-C6 131°; C3-N4-C11-C12 168°; C1-C2-C16-C17 -64°  4.86

CSCN=C=S

conformer  shape                                energy above the lowest (kJ/mol)
1          C1-S2-C3-N4 67°; S2-C3-N4-C5 -15°    0.00
2          C1-S2-C3-N4 65°; S2-C3-N4-C5 168°    6.99
3          C1-S2-C3-N4 179°; S2-C3-N4-C5 37°    12.84
4          C1-S2-C3-N4 180°; S2-C3-N4-C5 -180°  16.79

C=C(F)/C(=N\O)n1c(N(N)B(O)O)cnc1Oc1csc(N)c1

conformer  shape                                                                                           energy above the lowest (kJ/mol)
1          C1-C2-C4-N5 27°; C4-N5-O6-H26 176°; C2-C4-N7-C8 58°; N7-C8-N9-N10 -105°; C8-N9-N10-H27 56°      0.00
2          C1-C2-C4-N5 -161°; C4-N5-O6-H26 -8°; C2-C4-N7-C8 67°; N7-C8-N9-N10 52°; C8-N9-N10-H27 100°      17.84
3          C1-C2-C4-N5 31°; C4-N5-O6-H26 175°; C2-C4-N7-C8 53°; N7-C8-N9-N10 62°; C8-N9-N10-H27 108°       27.76
4          C1-C2-C4-N5 -25°; C4-N5-O6-H26 -175°; C2-C4-N7-C8 -55°; N7-C8-N9-N10 111°; C8-N9-N10-H27 -105°  28.43

CN(C)[C@@H]1CN[C@@H]2CCN[C@@H]3NCCCC[C@@H]3[C@@H]2[C@@H]([N+](=O)[O-])C1

conformer  shape                                    energy above the lowest (kJ/mol)
1          C1-N2-C4-C5 -163°; C18-C19-N20-O21 58°   0.00
2          C1-N2-C4-C5 78°; C18-C19-N20-O21 -164°   2.63
3          C1-N2-C4-C5 54°; C18-C19-N20-O21 -125°   3.44
4          C1-N2-C4-C5 73°; C18-C19-N20-O21 35°     7.62
5          C1-N2-C4-C5 -72°; C18-C19-N20-O21 -148°  10.83